**Reaction energies (calculated, gas phase, 298.15 K, ±0.03 eV)**

| reaction | reaction enthalpy (eV) | ΔG (eV) |
| --- | --- | --- |
| CP(C)CCN + chlorine (ClCl) -> CP(C)C(Cl)CN + hydrogen chloride (Cl) | -1.353 | -1.320 |
| COC1C=CCOO1 + chlorine (ClCl) -> ClCOC1C=CCOO1 + hydrogen chloride (Cl) | -1.388 | -1.356 |
| CB(C)CCF + methane (C) -> CCB(C)C + fluoromethane (CF) | 0.313 | 0.259 |
| O=C1CCC1[N+](=O)[O-] + hydrogen cyanide (C#N) -> N#CC1(O)CCC1[N+](=O)[O-] | -0.594 | -0.075 |
| N#CC(N)CCCO + chlorine (ClCl) -> N#CC(N)CCC(O)Cl + hydrogen chloride (Cl) | -1.439 | -1.438 |
| CCCCN[N+](=O)[O-] + methane (C) -> butane (CCCC) + CN[N+](=O)[O-] | 0.206 | 0.138 |
| c1noc2c1OCNC2 + chlorine (ClCl) -> Clc1noc2c1OCNC2 + hydrogen chloride (Cl) | -1.120 | -1.102 |
| c1cc2c(o1)OCCC2 + chlorine (ClCl) -> Clc1coc2c1CCCO2 + hydrogen chloride (Cl) | -1.181 | -1.166 |